Isomers of C6H9BO5 (calculated, gas phase, 298.15 K, ±0.9 kJ/mol)

| isomer | enthalpy above the lowest of these (kJ/mol) |
| --- | --- |
| O=C(O)C/C=C\C(=O)CB(O)O | 0.0 |
| O=C(O)C/C=C/C(=O)CB(O)O | 2.2 |